Bond dissociation enthalpies, calculated (isolated molecules, 298.15 K, ±0.02 eV)

Cc1cscc1C(N)=O

bond: radicals formed; bond dissociation enthalpy (eV)
C-H: Cc1[c]scc1C(N)=O + [H]; 5.118
C-H: Cc1cs[c]c1C(N)=O + [H]; 5.054
N-H: Cc1cscc1C([NH])=O + [H]; 4.771
C-C: [CH3] + NC(=O)c1[c]csc1; 4.555
C-C: Cc1[c]csc1 + N[C]=O; 4.477
C-N: Cc1cscc1[C]=O + [NH2]; 4.209
C-H: [CH2]c1cscc1C(N)=O + [H]; 3.947

COC(=O)c1ccnc(C(C)(C)C)n1

C-H: COC(=O)c1[c]cnc(C(C)(C)C)n1 + [H]; 5.042
C-H: COC(=O)c1c[c]nc(C(C)(C)C)n1 + [H]; 4.610
C-H: [CH2]C(C)(C)c1nccc(C(=O)OC)n1 + [H]; 4.447
C-O: C[O] + CC(C)(C)c1nccc([C]=O)n1; 4.398
C-C: COC(=O)c1ccn[c]n1 + C[C](C)C; 4.316
C-H: [CH2]OC(=O)c1ccnc(C(C)(C)C)n1 + [H]; 4.305
C-C: CO[C]=O + CC(C)(C)c1n[c]ccn1; 4.260
C-O: [CH3] + CC(C)(C)c1nccc(C([O])=O)n1; 3.832
C-C: COC(=O)c1ccnc([C](C)C)n1 + [CH3]; 3.272

N#CCC(N)O

C-C: [C]#N + [CH2]C(N)O; 5.305
O-H: N#CCC(N)[O] + [H]; 4.662
N-H: N#CCC([NH])O + [H]; 4.465
C-H: N#C[CH]C(N)O + [H]; 4.146
C-H: N#CC[C](N)O + [H]; 4.109
C-O: N#CC[CH]N + [OH]; 4.095
C-N: N#CC[CH]O + [NH2]; 3.921
C-C: [CH2]C#N + N[CH]O; 3.516

COCCOc1cc(O)cc(P(C)C)n1

C-H: COCCOc1[c]c(O)cc(P(C)C)n1 + [H]; 5.014
C-H: COCCOc1cc(O)[c]c(P(C)C)n1 + [H]; 4.991
C-O: COCCOc1c[c]cc(P(C)C)n1 + [OH]; 4.887
C-O: COCC[O] + CP(C)c1cc(O)c[c]n1; 4.513
C-H: [CH2]P(C)c1cc(O)cc(OCCOC)n1 + [H]; 4.276
C-H: COC[CH]Oc1cc(O)cc(P(C)C)n1 + [H]; 4.215
C-H: [CH2]OCCOc1cc(O)cc(P(C)C)n1 + [H]; 4.186
O-H: COCCOc1cc([O])cc(P(C)C)n1 + [H]; 4.132
C-H: CO[CH]COc1cc(O)cc(P(C)C)n1 + [H]; 4.069
C-O: C[O] + [CH2]COc1cc(O)cc(P(C)C)n1; 3.729
C-C: [CH2]OC + [CH2]Oc1cc(O)cc(P(C)C)n1; 3.685
C-O: [CH3] + CP(C)c1cc(O)cc(OCC[O])n1; 3.631
C-P: COCCOc1cc(O)c[c]n1 + C[P]C; 3.557
C-O: [CH2]COC + CP(C)c1cc(O)cc([O])n1; 3.309
C-P: COCCOc1cc(O)cc([P]C)n1 + [CH3]; 3.075